Enthalpies of isomers (calculated, gas phase, 298.15 K)

C12H17N3O4S (±1.3 kJ/mol):

| isomer | relative enthalpy (kJ/mol) |
| --- | --- |
| CC[C@@H]1CCN(CO)[C@]2(S(=O)(=O)c3cccnn3)O[C@H]12 | 0 |
| CC[C@@H]1CCN(CO)[C@@]2(S(=O)(=O)c3cccnn3)O[C@@H]12 | 1 |
| CC[C@@H]1CCN(CO)[C@]2(S(=O)(=O)c3cccnn3)O[C@@H]12 | 176 |

C7H13NO2S (±2 kJ/mol):

| isomer | relative enthalpy (kJ/mol) |
| --- | --- |
| CSCNC(=O)OCC1CC1 | 0 |
| CS(=O)(=O)[N@@]1C[C@@H]1C1CCC1 | 148 |

C18H21N3O (±1.3 kJ/mol):

| isomer | relative enthalpy (kJ/mol) |
| --- | --- |
| C[C@@]1(/N=C/c2ccccc2)CCC[C@@H]1COc1ccnnc1 | 0 |
| C[C@@]1(/N=C/c2ccccc2)CCC[C@H]1COc1ccnnc1 | 6 |
| C[C@@]1(/N=C\c2ccccc2)CCC[C@@H]1COc1ccnnc1 | 39 |
| C[C@@]1(/N=C\c2ccccc2)CCC[C@H]1COc1ccnnc1 | 42 |

C17H32N2O2SSi (±1.4 kJ/mol):

| isomer | relative enthalpy (kJ/mol) |
| --- | --- |
| CC(C)(C)C[Si](C)(C)/C=C/[C@@H]1N[C@H]2[C@@H]1CSC[C@@H]2[C@@H](N)OC=O | 0 |
| CC(C)(C)C[Si](C)(C)/C=C/[C@@H]1N[C@@H]2[C@H]1CSC[C@@H]2[C@@H](N)OC=O | 4 |
| CC(C)(C)C[Si](C)(C)/C=C/[C@@H]1N[C@@H]2[C@H]([C@@H](N)OC=O)CSC[C@@H]21 | 11 |
| CC(C)(C)C[Si](C)(C)/C=C/[C@@H]1N[C@H]2[C@@H]1CSC[C@@H]2[C@H](N)OC=O | 11 |

C7H10F3NO (±0.9 kJ/mol):

| isomer | relative enthalpy (kJ/mol) |
| --- | --- |
| C=C[C@@H](N)OC/C=C/C(F)(F)F | 0 |
| C=C[C@@H](N)OC/C=C\C(F)(F)F | 13 |

C7H11F3OS (±0.9 kJ/mol):

| isomer | relative enthalpy (kJ/mol) |
| --- | --- |
| CS[C@@H]1CC[C@@H](OC(F)(F)F)C1 | 0 |
| CS[C@@H]1CC[C@H](OC(F)(F)F)C1 | 0 |